## Electron affinities of radicals (calculated, isolated molecules, 298.15 K, machine-learned potential, ±3 kJ/mol)

radical	anion	electron affinity (kJ/mol)
CC(C)C1SC1C[NH]	CC(C)C1SC1C[NH-]	122
CC(C)C=Cc1cnnnc1Cc1cccc2c1[N]N=C2CCF	CC(C)C=Cc1cnnnc1Cc1cccc2c(CCF)n[n-]c12	324